Vibrations (computed, isolated molecules, harmonic):

**CC(=O)c1cc(C(F)(F)F)n(CS/C=C\c2ccccc2)n1, C15H13F3N2OS**

Harmonic vibrations (cm^-1): 22, 32, 44, 52, 56, 67, 86, 106, 110, 118, 136, 151, 192, 206, 233, 247, 281, 310, 321, 406, 411, 413, 430, 456, 474, 520, 536, 546, 584, 600, 620, 640, 653, 699, 704, 705, 717, 725, 736, 742, 785, 794, 856, 859, 860, 928, 938, 958, 983, 990, 1008, 1010, 1017, 1045, 1050, 1064, 1103, 1104, 1170, 1175, 1189, 1196, 1204, 1211, 1236, 1246, 1302, 1311, 1334, 1357, 1360, 1391, 1391, 1417, 1461, 1467, 1476, 1479, 1494, 1508, 1529, 1603, 1619, 1642, 1652, 1750, 3051, 3095, 3122, 3130, 3165, 3166, 3167, 3170, 3184, 3196, 3208, 3228, 3290
Zero-point energy: 161.2 kcal/mol
Entropy at 298.15 K (vibrations below 60 cm^-1 counted as 60): 621.9 J/(mol K)
Rotational constants (GHz): 0.328, 0.255, 0.239

**CC(=O)c1cc(C(F)F)cnc1CCn1cncn1, C12H12F2N4O**

Harmonic vibrations (cm^-1): 14, 17, 25, 42, 69, 73, 111, 123, 134, 139, 156, 231, 252, 311, 349, 357, 371, 397, 419, 480, 499, 551, 593, 603, 644, 660, 663, 685, 696, 714, 773, 798, 865, 906, 926, 952, 957, 967, 970, 982, 989, 1023, 1043, 1051, 1092, 1097, 1120, 1165, 1169, 1224, 1231, 1234, 1258, 1264, 1286, 1308, 1318, 1343, 1368, 1378, 1381, 1392, 1397, 1416, 1460, 1472, 1482, 1486, 1490, 1493, 1506, 1550, 1615, 1654, 1758, 3047, 3078, 3085, 3102, 3120, 3139, 3161, 3167, 3182, 3203, 3262, 3266
Zero-point energy: 148.4 kcal/mol
Entropy at 298.15 K (vibrations below 60 cm^-1 counted as 60): 561.9 J/(mol K)
Rotational constants (GHz): 0.554, 0.268, 0.253

**CC(=O)c1cc([C@@H](O)C(F)(F)F)c(NO)cn1, C9H9F3N2O3**

Harmonic vibrations (cm^-1): 40, 49, 59, 78, 93, 130, 135, 145, 195, 214, 235, 275, 287, 307, 326, 344, 350, 370, 433, 466, 497, 519, 540, 546, 579, 608, 646, 668, 699, 723, 761, 793, 852, 890, 922, 935, 943, 986, 1046, 1053, 1110, 1121, 1161, 1191, 1223, 1238, 1264, 1298, 1316, 1325, 1340, 1388, 1396, 1400, 1412, 1451, 1466, 1474, 1509, 1524, 1610, 1644, 1750, 3054, 3058, 3130, 3170, 3202, 3222, 3550, 3817, 3829
Zero-point energy: 116.3 kcal/mol
Entropy at 298.15 K (vibrations below 60 cm^-1 counted as 60): 537.2 J/(mol K)
Rotational constants (GHz): 0.662, 0.325, 0.243